Bond lengths and angles, computed (gas phase, atoms numbered as in the SMILES, hydrogens last):

**CC(C)C[SiH2]c1ccccc1**

bond	length (Å)
C1-C2	1.525
C2-C3	1.524
C2-C4	1.534
C4-Si5	1.874
Si5-C6	1.865
C6:C7	1.400
C7:C8	1.392
C8:C9	1.390
C9:C10	1.391
C10:C11	1.390
C11:C6	1.401

angle	value (degrees)
C1-C2-C3	110.1
C1-C2-C4	111.5
C3-C2-C4	110.5
C2-C4-Si5	115.9
C4-Si5-C6	110.0
Si5-C6-C7	121.7
Si5-C6-C11	120.3
C7-C6-C11	117.9
C6-C7-C8	121.1
C7-C8-C9	120.0
C8-C9-C10	119.8
C9-C10-C11	119.9
C10-C11-C6	121.2

**CC(C)[SiH2]CC#N**

bond	length (Å)
C1-C2	1.530
C2-C3	1.531
C2-Si4	1.867
Si4-C5	1.897
C5-C6	1.454
C6#N7	1.157

angle	value (degrees)
C1-C2-C3	111.0
C1-C2-Si4	111.4
C3-C2-Si4	110.6
C2-Si4-C5	110.5
Si4-C5-C6	110.7
C5-C6-N7	176.7

**CC(C)[SiH2]CC(=O)O**

bond	length (Å)
C1-C2	1.531
C2-C3	1.530
C2-Si4	1.870
Si4-C5	1.893
C5-C6	1.488
C6=O7	1.206
C6-O8	1.352

angle	value (degrees)
C1-C2-C3	111.2
C1-C2-Si4	110.6
C3-C2-Si4	111.3
C2-Si4-C5	111.1
Si4-C5-C6	111.0
C5-C6-O7	125.7
C5-C6-O8	112.2
O7-C6-O8	122.1

**CC(C)[SiH2]CCC#N**

bond	length (Å)
C1-C2	1.531
C2-C3	1.530
C2-Si4	1.873
Si4-C5	1.885
C5-C6	1.536
C6-C7	1.464
C7#N8	1.156

angle	value (degrees)
C1-C2-C3	110.8
C1-C2-Si4	109.8
C3-C2-Si4	111.5
C2-Si4-C5	114.4
Si4-C5-C6	115.8
C5-C6-C7	112.3
C6-C7-N8	178.5